## Reaction energies (computed, gas phase, 298.15 K, ±3 kJ/mol)

reaction,reaction enthalpy (kJ/mol),ΔG (kJ/mol),log10 K
CSN1CCCCC1=O + ClCl (chlorine) = CSN1CCCC(Cl)C1=O + Cl (hydrogen chloride),-113,-110,19.3
CSN1CCCCC1=O + ClCl (chlorine) = CSN1CCC(Cl)CC1=O + Cl (hydrogen chloride),-130,-126,22.1